# Conformers (calculated, gas phase, atoms numbered as in the SMILES, hydrogens last, from a machine-learned potential, ±0.4 kJ/mol)

## O=C(Nc1ccncn1)n1ccnc1

conformer	shape	relative energy (kJ/mol)
1	O1-C2-N3-C4 0°; C2-N3-C4-C5 -1°; O1-C2-N10-C11 179°	0.0
2	O1-C2-N3-C4 0°; C2-N3-C4-C5 0°; O1-C2-N10-C11 0°	0.7
3	O1-C2-N3-C4 132°; C2-N3-C4-C5 -175°; O1-C2-N10-C11 -18°	27.6
4	O1-C2-N3-C4 -134°; C2-N3-C4-C5 179°; O1-C2-N10-C11 -156°	29.0

## O=C(Nc1ccnnc1)[C@H]1C[C@H]2CCC[C@H]2[C@H](O)N1

conformer	shape	relative energy (kJ/mol)
1	O1-C2-N3-C4 0°; C2-N3-C4-C5 -1°; O1-C2-C10-C11 52°; C16-C17-O18-H36 178°; hydrogen bond N3-H···N19 2.05 Å	0.0
2	O1-C2-N3-C4 0°; C2-N3-C4-C5 -2°; O1-C2-C10-C11 46°; C16-C17-O18-H36 179°; hydrogen bond N3-H···N19 2.06 Å	0.2
3	O1-C2-N3-C4 -1°; C2-N3-C4-C5 -177°; O1-C2-C10-C11 85°; C16-C17-O18-H36 168°; C2 on C10 equatorial; C13 on C12 equatorial; C15 on C16 axial; O18 on C17 axial	1.1
4	O1-C2-N3-C4 2°; C2-N3-C4-C5 -2°; O1-C2-C10-C11 -86°; C16-C17-O18-H36 -172°; C2 on C10 equatorial; C13 on C12 equatorial; C15 on C16 axial; O18 on C17 axial	3.3
5	O1-C2-N3-C4 2°; C2-N3-C4-C5 174°; O1-C2-C10-C11 55°; C16-C17-O18-H36 177°; hydrogen bond N3-H···N19 2.05 Å	6.4

## O=C(Nc1ccnnc1)[C@H]1C[C@H]2CCC[C@@H]2[C@H](O)N1

conformer	shape	relative energy (kJ/mol)
1	O1-C2-N3-C4 -1°; C2-N3-C4-C5 0°; O1-C2-C10-C11 80°; C16-C17-O18-H36 65°; C2 on C10 equatorial; C13 on C12 equatorial; C15 on C16 equatorial; O18 on C17 axial; hydrogen bond N3-H···N19 2.13 Å	0.0
2	O1-C2-N3-C4 1°; C2-N3-C4-C5 -1°; O1-C2-C10-C11 27°; C16-C17-O18-H36 -179°; C2 on C10 equatorial; C13 on C12 equatorial; C15 on C16 equatorial; O18 on C17 axial; hydrogen bond N3-H···N19 2.14 Å	3.8
3	O1-C2-N3-C4 2°; C2-N3-C4-C5 -1°; O1-C2-C10-C11 -87°; C16-C17-O18-H36 -171°; C2 on C10 equatorial; C13 on C12 equatorial; C15 on C16 equatorial; O18 on C17 axial	10.1
4	O1-C2-N3-C4 1°; C2-N3-C4-C5 176°; O1-C2-C10-C11 26°; C16-C17-O18-H36 -178°; C2 on C10 equatorial; C13 on C12 equatorial; C15 on C16 equatorial; O18 on C17 axial; hydrogen bond N3-H···N19 2.13 Å	10.1

## O=C(Nc1ccnnc1)[C@H]1C[C@H]2CCC[C@@H]2[C@@H](O)N1

conformer	shape	relative energy (kJ/mol)
1	O1-C2-N3-C4 -2°; C2-N3-C4-C5 1°; O1-C2-C10-C11 81°; C16-C17-O18-H36 61°; C2 on C10 equatorial; C13 on C12 equatorial; C15 on C16 equatorial; O18 on C17 equatorial; hydrogen bond N3-H···N19 2.14 Å	0.0
2	O1-C2-N3-C4 0°; C2-N3-C4-C5 -1°; O1-C2-C10-C11 29°; C16-C17-O18-H36 178°; C2 on C10 equatorial; C13 on C12 equatorial; C15 on C16 equatorial; O18 on C17 equatorial; hydrogen bond N3-H···N19 2.12 Å	0.9
3	O1-C2-N3-C4 -2°; C2-N3-C4-C5 -176°; O1-C2-C10-C11 82°; C16-C17-O18-H36 59°; C2 on C10 equatorial; C13 on C12 equatorial; C15 on C16 equatorial; O18 on C17 equatorial; hydrogen bond N3-H···N19 2.14 Å	6.2
4	O1-C2-N3-C4 0°; C2-N3-C4-C5 3°; O1-C2-C10-C11 -71°; C16-C17-O18-H36 172°; C2 on C10 equatorial; C13 on C12 equatorial; C15 on C16 equatorial; O18 on C17 equatorial	13.8

## O=C(Nc1ccnnc1)[C@H]1CC[C@H]2CCCCCC[C@H]2S1

conformer	shape	relative energy (kJ/mol)
1	O1-C2-N3-C4 -4°; C2-N3-C4-C5 6°; O1-C2-C10-C11 16°; C2 on C10 axial; C14 on C13 equatorial; C19 on C20 axial	0.0
2	O1-C2-N3-C4 0°; C2-N3-C4-C5 1°; O1-C2-C10-C11 93°; C2 on C10 equatorial; C14 on C13 axial; C19 on C20 equatorial	1.4
3	O1-C2-N3-C4 -2°; C2-N3-C4-C5 3°; O1-C2-C10-C11 11°; C2 on C10 equatorial; C14 on C13 axial; C19 on C20 equatorial	1.6
4	O1-C2-N3-C4 -3°; C2-N3-C4-C5 3°; O1-C2-C10-C11 9°; C2 on C10 equatorial; C14 on C13 axial; C19 on C20 equatorial	2.0
5	O1-C2-N3-C4 -2°; C2-N3-C4-C5 -173°; O1-C2-C10-C11 13°; C2 on C10 equatorial; C14 on C13 axial; C19 on C20 equatorial	7.8

## O=C(Nc1ccnnc1)[C@H]1CC[C@H]2CCCCCC[C@@H]2S1

conformer	shape	relative energy (kJ/mol)
1	O1-C2-N3-C4 0°; C2-N3-C4-C5 2°; O1-C2-C10-C11 33°; C2 on C10 axial; C14 on C13 equatorial; C19 on C20 equatorial	0.0
2	O1-C2-N3-C4 -1°; C2-N3-C4-C5 3°; O1-C2-C10-C11 33°; C2 on C10 axial; C14 on C13 equatorial; C19 on C20 equatorial	0.1
3	O1-C2-N3-C4 0°; C2-N3-C4-C5 -179°; O1-C2-C10-C11 33°; C2 on C10 axial; C14 on C13 equatorial; C19 on C20 equatorial	5.8
4	O1-C2-N3-C4 0°; C2-N3-C4-C5 0°; O1-C2-C10-C11 84°	23.3